Bonds broken and formed (computed, gas phase, 298.15 K, bond dissociation enthalpies in kJ/mol, from a machine-learned potential, ±2 kJ/mol)

C#Cc1ccc(OC)o1 + F (hydrogen fluoride) → CF (fluoromethane) + C#Cc1ccc(O)o1: ΔH 17 kJ/mol
  broken: C-O in C#Cc1ccc(OC)o1 184, F-H in F (hydrogen fluoride) 570
  formed: C-F in CF (fluoromethane) 461, O-H in C#Cc1ccc(O)o1 276